Calculated conformers (gas phase, atoms numbered as in the SMILES, hydrogens last, machine-learned potential, ±0.4 kJ/mol)

C=Cc1cc(C(N)=O)ncn1

conformer,shape,ΔE (kJ/mol)
1,C1-C2-C3-C4 -180°; C4-C5-C6-N7 180°; C5-C6-N7-H16 179°,0.0
2,C1-C2-C3-C4 1°; C4-C5-C6-N7 -179°; C5-C6-N7-H16 -1°,2.4

18
C=Cc1cc(C(N)=O)ncn1 conformer 1, 0.0 kJ/mol
C -2.96 -0.52 2.06
C -1.85 -1.01 1.50
C -0.95 -0.19 0.67
C 0.20 -0.76 0.11
C 0.99 0.07 -0.66
C 2.24 -0.48 -1.30
N 2.93 0.42 -2.03
O 2.56 -1.65 -1.15
N 0.70 1.36 -0.87
C -0.41 1.80 -0.28
N -1.25 1.10 0.47
H -3.59 -1.16 2.67
H -3.24 0.51 1.93
H -1.56 -2.04 1.63
H 0.47 -1.79 0.25
H 3.78 0.14 -2.47
H 2.59 1.36 -2.09
H -0.66 2.84 -0.44

18
C=Cc1cc(C(N)=O)ncn1 conformer 2, 2.4 kJ/mol
C 0.20 3.13 1.15
C 0.36 1.97 1.78
C 0.25 0.65 1.15
C -0.05 0.46 -0.21
C -0.13 -0.84 -0.66
C -0.44 -1.10 -2.11
N -0.51 -2.41 -2.43
O -0.62 -0.18 -2.89
N 0.06 -1.90 0.14
C 0.34 -1.61 1.41
N 0.44 -0.40 1.96
H -0.04 3.20 0.10
H 0.30 4.06 1.69
H 0.60 1.93 2.83
H -0.21 1.27 -0.90
H -0.34 -3.09 -1.71
H -0.71 -2.67 -3.37
H 0.50 -2.45 2.07

CC(=O)c1nccc(C(N)=O)n1

conformer,shape,ΔE (kJ/mol)
1,C1-C2-C4-N5 0°; C7-C8-C9-N10 -180°; C8-C9-N10-H18 -1°,0.0
2,C1-C2-C4-N5 180°; C7-C8-C9-N10 -180°; C8-C9-N10-H18 -1°,7.3

19
CC(=O)c1nccc(C(N)=O)n1 conformer 1, 0.0 kJ/mol
C 2.34 2.39 -0.51
C 1.99 0.94 -0.29
O 2.81 0.06 -0.24
C 0.52 0.61 -0.13
N -0.35 1.62 -0.20
C -1.64 1.31 -0.06
C -2.07 0.01 0.16
C -1.08 -0.96 0.22
C -1.46 -2.40 0.44
N -0.40 -3.23 0.49
O -2.62 -2.73 0.57
N 0.21 -0.67 0.08
H 1.98 2.99 0.33
H 1.83 2.76 -1.40
H 3.41 2.48 -0.61
H -2.34 2.14 -0.12
H -3.11 -0.26 0.27
H 0.52 -2.86 0.36
H -0.56 -4.21 0.63

19
CC(=O)c1nccc(C(N)=O)n1 conformer 2, 7.3 kJ/mol
C -1.36 -2.01 1.52
C -1.31 -2.02 0.02
O -1.83 -2.88 -0.65
C -0.55 -0.89 -0.65
N -0.49 -0.90 -1.98
C 0.18 0.10 -2.55
C 0.79 1.10 -1.81
C 0.67 1.01 -0.44
C 1.31 2.06 0.44
N 1.12 1.86 1.76
O 1.92 2.99 -0.05
N 0.00 0.02 0.15
H -0.36 -2.04 1.93
H -1.93 -2.88 1.85
H -1.83 -1.10 1.87
H 0.23 0.09 -3.63
H 1.34 1.91 -2.26
H 0.59 1.07 2.07
H 1.50 2.52 2.41

CSCC(=O)Nc1cccc(S(C)(=O)=O)c1

conformer,shape,ΔE (kJ/mol)
1,C1-S2-C3-C4 -68°; S2-C3-C4-O5 156°; C3-C4-N6-C7 -179°; C4-N6-C7-C8 2°; C10-C11-S12-C13 84°,0.0
2,C1-S2-C3-C4 67°; S2-C3-C4-O5 -153°; C3-C4-N6-C7 178°; C4-N6-C7-C8 -3°; C10-C11-S12-C13 87°,0.7
3,C1-S2-C3-C4 -68°; S2-C3-C4-O5 152°; C3-C4-N6-C7 -177°; C4-N6-C7-C8 2°; C10-C11-S12-C13 -85°,0.7
4,C1-S2-C3-C4 -65°; S2-C3-C4-O5 149°; C3-C4-N6-C7 179°; C4-N6-C7-C8 -165°; C10-C11-S12-C13 102°,2.6

c1ccc2cc(CCC[C@H]3C[C@H](COc4ncon4)C3)ccc2c1

conformer,shape,ΔE (kJ/mol)
1,C5-C6-C7-C8 103°; C6-C7-C8-C9 -57°; C7-C8-C9-C10 86°; C8-C9-C10-C11 75°; C11-C12-C13-O14 -162°,0.0
2,C5-C6-C7-C8 110°; C6-C7-C8-C9 -64°; C7-C8-C9-C10 156°; C8-C9-C10-C11 -165°; C11-C12-C13-O14 72°,5.4
3,C5-C6-C7-C8 108°; C6-C7-C8-C9 -64°; C7-C8-C9-C10 -180°; C8-C9-C10-C11 69°; C11-C12-C13-O14 -50°,5.6
4,C5-C6-C7-C8 95°; C6-C7-C8-C9 -179°; C7-C8-C9-C10 -69°; C8-C9-C10-C11 77°; C11-C12-C13-O14 71°,9.5
5,C5-C6-C7-C8 119°; C6-C7-C8-C9 -67°; C7-C8-C9-C10 77°; C8-C9-C10-C11 70°; C11-C12-C13-O14 -174°,10.4